Enthalpies of isomers, computed (gas phase, 298.15 K):

C9H17N3S (±0.6 kcal/mol):

isomer	relative enthalpy (kcal/mol)
CN(C)C(C)(C)c1cnsc1CN	8.7
C1N[C@H]2[C@H]3CCS[C@@H]3CNC[C@H]2N1	2.8
C1C[C@]23NCS[C@H]2CNC[C@H]3CN1	0.0
CC(C)(C)CC(C)(C)c1nnns1	14.7

C16H18N2OS (±0.3 kcal/mol):

isomer	relative enthalpy (kcal/mol)
O/N=C\[C@]1(NCc2cccc3ccccc23)CCSC1	0.9
O/N=C/[C@]1(NCc2cccc3ccccc23)CCSC1	0.0

C6H6N2O2 (±0.2 kcal/mol):

isomer	relative enthalpy (kcal/mol)
N#C[C@H]1C(=O)N[C@@H]1[C@@H]1CO1	0.7
N#C[C@H]1C(=O)N[C@H]1[C@@H]1CO1	0.0
N#C[C@H]1C(=O)N[C@H]1[C@H]1CO1	0.5
N#C[C@H]1C(=O)N[C@@H]1[C@H]1CO1	0.6